Conformers (calculated, isolated molecules, atoms numbered as in the SMILES, hydrogens last, ±0.4 kJ/mol)

Fc1ccc(C[P@@H]C(F)(F)F)cc1:

conformer: shape | ΔE (kJ/mol)
- 1: C4-C5-C6-P7 96°; C5-C6-P7-C8 -164°; C6-P7-C8-F9 173° | 0.0
- 2: C4-C5-C6-P7 76°; C5-C6-P7-C8 76°; C6-P7-C8-F9 160° | 1.4

Fc1ccc(C[P@@H]C2CC2)cc1:

- 1: C4-C5-C6-P7 95°; C5-C6-P7-C8 -49°; C6-P7-C8-C9 -159° | 0.0
- 2: C4-C5-C6-P7 74°; C5-C6-P7-C8 70°; C6-P7-C8-C9 -95° | 2.0
- 3: C4-C5-C6-P7 94°; C5-C6-P7-C8 -168°; C6-P7-C8-C9 -164° | 4.2
- 4: C4-C5-C6-P7 -76°; C5-C6-P7-C8 -167°; C6-P7-C8-C9 -94° | 4.2
- 5: C4-C5-C6-P7 79°; C5-C6-P7-C8 71°; C6-P7-C8-C9 63° | 5.5

Fc1ccc(C[P@@H]Oc2ccccc2)cc1:

- 1: C4-C5-C6-P7 -95°; C5-C6-P7-O8 71°; C6-P7-O8-C9 -118°; P7-O8-C9-C10 -143° | 0.0
- 2: C4-C5-C6-P7 82°; C5-C6-P7-O8 71°; C6-P7-O8-C9 -113°; P7-O8-C9-C10 -153° | 0.0
- 3: C4-C5-C6-P7 91°; C5-C6-P7-O8 -163°; C6-P7-O8-C9 50°; P7-O8-C9-C10 68° | 0.9
- 4: C4-C5-C6-P7 -81°; C5-C6-P7-O8 -163°; C6-P7-O8-C9 51°; P7-O8-C9-C10 -155° | 2.3
- 5: C4-C5-C6-P7 -86°; C5-C6-P7-O8 -165°; C6-P7-O8-C9 -172°; P7-O8-C9-C10 -27° | 4.8

Fc1ccc([P@@H]CC(F)F)cc1:

- 1: C4-C5-P6-C7 93°; C5-P6-C7-C8 47°; P6-C7-C8-F9 178° | 0.0
- 2: C4-C5-P6-C7 101°; C5-P6-C7-C8 178°; P6-C7-C8-F9 177° | 4.5
- 3: C4-C5-P6-C7 110°; C5-P6-C7-C8 -70°; P6-C7-C8-F9 -60° | 5.8
- 4: C4-C5-P6-C7 103°; C5-P6-C7-C8 178°; P6-C7-C8-F9 -56° | 8.1
- 5: C4-C5-P6-C7 -78°; C5-P6-C7-C8 -94°; P6-C7-C8-F9 -63° | 8.4